Geometry, calculated (isolated molecules, Å, at the energy minimum)

32
C10H18F2OS
H -1.571 0.462 -0.646
C -1.479 2.778 0.873
H 1.175 -2.823 -2.111
H 0.844 -1.907 1.569
F 2.849 -2.180 -0.519
C -1.782 1.344 1.299
C 0.299 -2.182 -2.208
H 4.258 -0.126 -1.036
H -3.529 0.118 1.713
H -0.573 -2.669 -1.768
H -3.735 1.258 0.378
C 3.191 0.043 -1.152
C 0.309 -1.892 0.623
O 0.507 -0.899 -1.636
S -1.414 -1.386 0.874
C -1.127 0.350 0.345
H 0.816 0.700 1.220
H -1.833 2.958 -0.144
H -3.754 1.836 2.045
H 2.892 -0.144 -2.179
H 0.104 -2.001 -3.262
H 0.346 -2.888 0.192
H 2.959 1.072 -0.892
C 2.461 -0.895 -0.235
H -0.413 2.997 0.905
F 2.867 -0.669 1.053
C -3.288 1.123 1.365
C 0.388 0.494 0.237
C 0.927 -0.831 -0.284
H -1.359 1.171 2.294
H 0.652 1.303 -0.442
H -1.985 3.484 1.531
SMILES: CO[C@]1(C(C)(F)F)CS[C@@H](C(C)C)C1

44
C13H20N2O7S2
C -0.030 -0.511 -1.169
H -0.749 0.265 -4.747
S 0.136 1.295 -1.399
H -2.727 1.183 1.929
C -1.537 -0.181 4.168
C -0.936 2.063 -3.799
H 2.176 0.163 -2.553
C -1.860 1.760 1.612
O -0.879 3.276 -3.812
H 2.435 -1.494 -3.139
H 4.068 1.154 1.087
C -1.467 -0.773 -1.626
H -1.226 -2.585 0.259
H -2.169 -0.512 -0.832
H -0.349 1.673 -5.702
C -0.600 0.934 1.750
O -0.807 -0.325 1.153
H 2.767 -1.101 -1.442
C 2.117 -0.892 -2.292
C 2.537 -1.617 1.224
C 3.434 0.286 1.073
H -2.124 1.894 -2.033
C 1.589 -0.774 0.756
H -1.705 -1.075 3.573
N 3.720 -0.920 1.420
H -1.238 -0.445 5.180
O -0.106 2.004 4.088
O 2.164 0.467 0.644
H -2.411 0.462 4.185
O -1.692 0.010 -2.781
H -1.984 2.027 0.565
H 2.460 -2.667 1.437
H 0.054 -2.774 1.453
H 0.262 1.465 1.349
O 0.770 -1.277 -2.043
C 0.178 -0.962 0.317
C -0.163 -2.444 0.440
H -1.583 -1.812 -1.920
N -0.634 1.258 -4.835
S -0.162 0.699 3.493
H 0.406 -3.033 -0.274
O 0.980 -0.168 3.559
H -1.788 2.667 2.207
C -1.327 1.334 -2.525
SMILES: CO[C@]1([C@](C)(O[C@@H](C)S(C)(=O)=O)c2cnco2)CO[C@H](C(N)=O)S1

44
C13H20N2O7S2
C 1.108 -2.640 -0.940
H 0.940 2.431 -1.193
O -1.051 2.783 -1.031
H 1.629 4.208 1.871
C 3.274 -0.379 1.142
O -1.313 -4.288 -0.033
O -2.423 -2.217 0.771
H 0.879 0.529 2.976
C 0.172 1.544 0.636
H 3.398 -0.709 2.157
N -3.671 0.335 -0.430
H -1.928 -1.392 -1.934
H 1.096 -1.179 2.599
C 0.118 -2.115 0.084
S -1.511 -2.870 -0.125
O 1.070 2.355 1.343
C -1.967 -2.469 -1.782
H -0.090 1.005 -1.452
S -1.544 1.731 1.280
C 0.050 1.907 -0.861
H -0.121 4.038 1.582
C 2.146 0.015 0.508
H -3.473 0.188 0.547
H 0.381 -2.443 1.092
C -2.778 1.065 -1.147
O 2.492 0.355 -0.773
H 2.119 -2.357 -0.655
H 4.312 0.345 -1.764
C 0.528 -0.286 2.347
C -2.144 2.235 -0.374
H -2.899 3.011 -0.252
H -0.526 -0.473 2.542
O -0.080 -0.725 0.008
H -2.986 -2.834 -1.895
C 0.701 0.099 0.883
H 1.051 -3.725 -0.992
N 4.350 -0.295 0.265
C 3.825 0.139 -0.828
H -4.047 -0.467 -0.906
H -1.310 -2.996 -2.466
H 1.005 4.104 0.210
H 0.895 -2.213 -1.918
O -2.549 0.891 -2.328
C 0.873 3.758 1.235
SMILES: CO[C@]1([C@@](C)(O[C@H](C)S(C)(=O)=O)c2cnco2)CO[C@@H](C(N)=O)S1

24
C7H13NO2S
H 1.884 2.624 -1.636
H 0.548 -1.206 -2.351
C 0.101 0.099 -0.107
H -1.158 -1.168 -2.861
O 0.778 -2.830 1.932
C -1.370 -1.457 1.332
H -0.467 2.479 -1.287
O -0.768 -0.080 -1.214
H 2.226 2.687 0.098
C 1.584 2.246 -0.662
S 1.829 0.435 -0.608
C -0.488 -1.219 -2.008
C -0.013 -1.097 0.811
C -0.358 1.396 0.554
H -2.140 -0.913 0.794
N 1.050 -1.754 1.071
H -1.538 -2.527 1.231
H -0.671 -2.145 -1.458
H -0.024 3.495 0.088
H 0.113 1.477 1.535
H -1.441 1.386 0.678
H -1.435 -1.221 2.394
H 1.648 -3.219 2.041
C 0.110 2.513 -0.365
SMILES: CO[C@]1(/C(C)=N/O)CCCS1

24
C7H13NO2S
H 1.129 -2.479 -0.400
O -1.048 -1.893 -1.772
H -0.199 -2.574 0.778
S -1.798 -0.367 0.353
H 1.179 1.741 -1.984
H 1.494 -2.627 1.335
H -1.306 -2.407 -2.541
C 0.361 -0.179 -1.461
C -0.024 -0.024 0.007
C -0.539 1.484 1.850
H 1.723 0.387 -2.989
H -2.392 0.533 2.510
C -1.943 0.947 1.611
H -2.600 1.722 1.217
N -0.070 -1.042 -2.301
C 0.810 -2.202 0.606
O 0.866 -0.797 0.795
H 2.348 0.592 -1.341
C 1.469 0.691 -1.978
H -0.566 2.503 2.236
C 0.170 1.407 0.510
H 1.234 1.627 0.587
H -0.287 2.100 -0.198
H -0.014 0.857 2.569
SMILES: CO[C@]1(/C(C)=N\O)CCCS1

36
C12H21NO2
C 1.653 2.089 2.129
H 0.423 2.917 -0.407
C -0.137 -2.334 -0.094
C 0.791 -0.312 -1.193
H -2.878 0.155 0.482
N 0.752 1.131 -1.367
H -0.231 3.171 2.133
C -2.747 -0.681 -0.208
C 0.688 1.895 -0.128
H -2.768 -1.610 0.366
C -0.980 -3.304 -0.884
C 2.023 1.932 0.638
H 1.716 -0.573 -0.675
H -0.420 -4.225 -1.013
H -1.024 -0.461 1.754
H 0.702 -0.399 1.508
C 0.112 2.136 2.175
H -1.344 1.692 0.611
H 2.650 2.742 0.272
H 2.023 1.241 2.704
C 0.794 -0.965 -2.565
H 2.574 1.008 0.471
H -0.295 1.693 3.085
H -1.884 -3.532 -0.318
H -0.154 -0.791 -3.074
O 0.741 -2.723 0.648
H 0.955 -2.040 -2.496
H 1.595 -0.535 -3.161
H -3.572 -0.688 -0.916
C -0.252 -0.107 1.067
H -1.285 -2.888 -1.840
O -1.563 -0.551 -0.970
H 2.089 2.983 2.569
C -0.353 -0.828 -0.278
C -0.333 1.407 0.910
H -0.058 1.354 -1.934
SMILES: CO[C@]1(C(C)=O)C[C@H]2CCC[C@H]2N[C@@H]1C